A relaxed molecule: calculated positions (Å); atoms in the order of the SMILES, hydrogens last

O=C[C@@H]1N[C@H]1C(=O)O:

13
O=C[C@@H]1N[C@H]1C(=O)O
O -1.307 -2.662 -1.113
C -1.104 -1.927 -0.179
C 0.043 -0.985 -0.114
N 0.442 -0.601 1.239
C -0.221 0.392 0.413
C 0.632 1.457 -0.177
O 1.830 1.387 -0.269
O -0.092 2.505 -0.592
H -1.766 -1.901 0.704
H 0.799 -1.083 -0.882
H 1.438 -0.401 1.232
H -1.220 0.676 0.707
H 0.529 3.143 -0.967